**Electron affinities of radicals (calculated, isolated molecules, 298.15 K, ±0.02 eV)**

radical: anion | electron affinity (eV)
- [CH2]C(=O)NCCCO: [CH2-]C(=O)NCCCO | 1.662
- [CH2]C(=O)NCCCl: [CH2-]C(=O)NCCCl | 1.730
- [CH2]C(=O)NCCOC(C)=O: [CH2-]C(=O)NCCOC(C)=O | 1.747
- [CH2]C(=O)NCCON=O: [CH2-]C(=O)NCCON=O | 1.779
- CC(=O)[CH]C[SiH3]: CC(=O)[CH-]C[SiH3] | 1.785
- [CH2]C(=O)NCCc1ccc(Cl)cc1: [CH2-]C(=O)NCCc1ccc(Cl)cc1 | 1.830
- [CH2]C(=O)NCCCC#N: [CH2-]C(=O)NCCCC#N | 1.849
- CC(=O)NCC[CH]C#N: CC(=O)NCC[CH-]C#N | 1.890
- CC(=O)[CH]Cc1ccccc1: CC(=O)[CH-]Cc1ccccc1 | 1.931
- [CH2]C(=O)CCc1ccccc1: [CH2-]C(=O)CCc1ccccc1 | 1.966
- [CH2]C(=O)CC[SiH3]: [CH2-]C(=O)CC[SiH3] | 1.987
- [CH2]C(=O)CCOC(C)=O: [CH2-]C(=O)CCOC(C)=O | 2.056
- CC(=O)[CH]CS: CC(=O)[CH-]CS | 2.060
- [CH2]C(=O)OCCC(C)=O: [CH2-]C(=O)OCCC(C)=O | 2.081
- [CH2]C(=O)CCS: [CH2-]C(=O)CCS | 2.082
- CC(=O)[CH]Cc1ccncc1: CC(=O)[CH-]Cc1ccncc1 | 2.148
- CC(=O)[CH]COC(C)=O: CC(=O)[CH-]COC(C)=O | 2.200
- [CH2]C(=O)CCc1ccncc1: [CH2-]C(=O)CCc1ccncc1 | 2.207
- CC(=O)CC[S]: CC(=O)CC[S-] | 2.316
- [CH2]C(=O)OCCC(N)=O: [CH2-]C(=O)OCCC(N)=O | 2.402
- [CH2]C(=O)OCCNC(C)=O: [CH2-]C(=O)OCCNC(C)=O | 2.435
- CC(=O)[N]CCOC(C)=O: CC(=O)[N-]CCOC(C)=O | 2.898
- CC(=O)[N]CCc1ccc(Cl)cc1: CC(=O)[N-]CCc1ccc(Cl)cc1 | 2.945
- CC(=O)OCCC([NH])=O: CC(=O)OCCC([NH-])=O | 3.033
- CC(=O)[N]CCCl: CC(=O)[N-]CCCl | 3.038
- CC(=O)[N]CCON=O: CC(=O)[N-]CCON=O | 3.046
- CC(=O)[N]CCCO: CC(=O)[N-]CCCO | 3.061
- CC(=O)[N]CCCC#N: CC(=O)[N-]CCCC#N | 3.141